Molecules relaxed and distorted: computed positions (Å); atoms in the order of the SMILES, hydrogens last

O=C(O)C/C=C/[N+](=O)[O-]:

0.457 eV higher:
{"atoms": ["O", "C", "O", "C", "C", "C", "N", "O", "O", "H", "H", "H", "H", "H"],
 "positions": [[1.464, -1.101, 1.729], [0.281, -1.504, 1.303], [-0.233, -2.716, 1.578], [-0.68, -0.688, 0.473], [-0.072, 0.591, 0.012], [-0.129, 0.986, -1.252], [0.451, 2.259, -1.661], [0.977, 2.97, -0.82], [0.359, 2.522, -2.854], [0.418, -3.176, 2.121], [-1.037, -1.297, -0.355], [-1.547, -0.486, 1.108], [0.428, 1.221, 0.735], [-0.574, 0.458, -2.079]]}

Relaxed:
{"atoms": ["O", "C", "O", "C", "C", "C", "N", "O", "O", "H", "H", "H", "H", "H"],
 "positions": [[1.356, -1.138, 1.69], [0.281, -1.504, 1.303], [-0.233, -2.716, 1.578], [-0.68, -0.688, 0.473], [-0.072, 0.591, 0.012], [-0.129, 0.986, -1.252], [0.451, 2.259, -1.661], [0.977, 2.97, -0.82], [0.359, 2.522, -2.854], [0.418, -3.176, 2.121], [-1.037, -1.297, -0.355], [-1.547, -0.486, 1.108], [0.428, 1.221, 0.735], [-0.574, 0.458, -2.079]]}

C=C/C=C(/C=C)C(=O)c1ccco1:

Relaxed:
{"atoms": ["C", "C", "C", "C", "C", "C", "C", "O", "C", "C", "C", "C", "O", "H", "H", "H", "H", "H", "H", "H", "H", "H", "H"],
 "positions": [[1.247, 3.286, -0.487], [0.629, 2.105, -0.626], [-0.536, 1.733, 0.149], [-1.19, 0.554, 0.074], [-2.375, 0.293, 0.882], [-3.115, -0.821, 0.83], [-0.735, -0.535, -0.856], [-1.362, -0.832, -1.853], [0.48, -1.246, -0.457], [1.305, -1.111, 0.624], [2.315, -2.104, 0.482], [2.024, -2.761, -0.673], [0.916, -2.257, -1.257], [0.894, 4.019, 0.225], [2.111, 3.542, -1.081], [1.004, 1.393, -1.352], [-0.923, 2.485, 0.831], [-2.648, 1.083, 1.572], [-2.893, -1.623, 0.141], [-3.976, -0.936, 1.471], [1.193, -0.388, 1.412], [3.141, -2.304, 1.141], [2.496, -3.577, -1.188]]}

5.154 eV higher:
{"atoms": ["C", "C", "C", "C", "C", "C", "C", "O", "C", "C", "C", "C", "O", "H", "H", "H", "H", "H", "H", "H", "H", "H", "H"],
 "positions": [[1.221, 3.234, -0.5], [0.484, 1.999, -0.688], [-0.518, 1.728, 0.2], [-1.195, 0.582, 0.164], [-2.39, 0.364, 0.936], [-3.125, -0.753, 0.791], [-0.642, -0.6, -0.838], [-1.336, -0.823, -1.863], [0.354, -1.22, -0.463], [1.356, -1.174, 0.604], [2.266, -2.157, 0.489], [1.913, -2.824, -0.644], [0.898, -2.35, -1.183], [0.792, 4.065, 0.182], [2.103, 3.634, -1.155], [0.905, 1.356, -1.264], [-0.855, 2.578, 0.851], [-2.654, 1.039, 1.568], [-2.732, -1.701, 0.118], [-3.854, -0.943, 1.395], [1.255, -0.34, 1.456], [3.285, -2.292, 1.214], [2.58, -3.575, -1.308]]}

O[C@H](Cc1ccncc1)[C@H](O)c1ccncc1:

Relaxed:
{"atoms": ["O", "C", "C", "C", "C", "C", "N", "C", "C", "C", "O", "C", "C", "C", "N", "C", "C", "H", "H", "H", "H", "H", "H", "H", "H", "H", "H", "H", "H", "H", "H"],
 "positions": [[-2.739, 0.577, 0.849], [-1.649, -0.316, 0.734], [-0.531, 0.169, 1.648], [0.169, 1.427, 1.21], [1.541, 1.429, 0.974], [2.168, 2.602, 0.569], [1.528, 3.757, 0.383], [0.213, 3.753, 0.619], [-0.503, 2.636, 1.031], [-1.25, -0.446, -0.733], [-2.448, -0.866, -1.384], [-0.13, -1.43, -0.941], [-0.31, -2.788, -0.693], [0.762, -3.652, -0.876], [1.973, -3.26, -1.286], [2.131, -1.959, -1.535], [1.121, -1.014, -1.38], [-3.37, 0.328, 0.166], [-1.951, -1.315, 1.074], [0.203, -0.63, 1.749], [-0.981, 0.322, 2.63], [2.122, 0.524, 1.103], [3.235, 2.613, 0.384], [-0.295, 4.698, 0.472], [-1.567, 2.701, 1.2], [-0.947, 0.539, -1.099], [-2.294, -0.882, -2.332], [-1.27, -3.171, -0.376], [0.647, -4.711, -0.686], [3.112, -1.656, -1.877], [1.314, 0.028, -1.596]]}

0.521 eV higher:
{"atoms": ["O", "C", "C", "C", "C", "C", "N", "C", "C", "C", "O", "C", "C", "C", "N", "C", "C", "H", "H", "H", "H", "H", "H", "H", "H", "H", "H", "H", "H", "H", "H"],
 "positions": [[-2.739, 0.577, 0.849], [-1.649, -0.316, 0.734], [-0.531, 0.169, 1.648], [0.169, 1.427, 1.21], [1.541, 1.429, 0.974], [2.168, 2.602, 0.569], [1.528, 3.757, 0.383], [0.213, 3.753, 0.619], [-0.503, 2.636, 1.031], [-1.25, -0.446, -0.733], [-2.43, -0.869, -1.498], [-0.13, -1.43, -0.941], [-0.31, -2.788, -0.693], [0.762, -3.652, -0.876], [1.973, -3.26, -1.286], [2.131, -1.959, -1.535], [1.121, -1.014, -1.38], [-3.37, 0.328, 0.166], [-1.951, -1.315, 1.074], [0.203, -0.63, 1.749], [-0.981, 0.322, 2.63], [2.122, 0.524, 1.103], [3.235, 2.613, 0.384], [-0.295, 4.698, 0.472], [-1.567, 2.701, 1.2], [-0.947, 0.539, -1.099], [-2.294, -0.882, -2.332], [-1.27, -3.171, -0.376], [0.647, -4.711, -0.686], [3.112, -1.656, -1.877], [1.314, 0.028, -1.596]]}